Tautomers (calculated, gas phase, 298.15 K, machine-learned potential, ±0.4 kcal/mol)

tautomer A: tautomer B; ΔH (A to B) (kcal/mol); ΔG (A to B) (kcal/mol)
CC1NC(=O)C1CF: CC1N=C(O)C1CF; 15.9; 16.3
CC1NC(=O)C1CF: CC1NC(O)=C1CF; 30.1; 30.1